Computed bond dissociation enthalpies (gas phase, 298.15 K, from a machine-learned potential, ±2 kJ/mol)

**NCCC(=O)C=CCC=O**

| bond | radicals formed | bond dissociation enthalpy (kJ/mol) |
| --- | --- | --- |
| C-C | [CH2]C=CC(=O)CCN + [CH]=O | 275.5 |
| C-C | [CH2]N + [CH2]C(=O)C=CCC=O | 327.8 |
| C-H | NCCC(=O)C=C[CH]C=O + [H] | 334.3 |
| C-C | [CH2]CN + O=[C]C=CCC=O | 358.0 |
| C-N | [NH2] + [CH2]CC(=O)C=CCC=O | 363.3 |
| C-H | NCCC(=O)C=CC[C]=O + [H] | 373.4 |
| C-H | N[CH]CC(=O)C=CCC=O + [H] | 386.4 |
| C-C | [CH]=CC(=O)CCN + [CH2]C=O | 391.2 |
| C-H | NC[CH]C(=O)C=CCC=O + [H] | 391.9 |
| C-C | NCC[C]=O + [CH]=CCC=O | 405.2 |
| N-H | [NH]CCC(=O)C=CCC=O + [H] | 422.7 |
| C-H | NCCC(=O)C=[C]CC=O + [H] | 455.6 |
| C-H | NCCC(=O)[C]=CCC=O + [H] | 463.2 |

**NCCC(=O)C=CCCc1ccccc1**

| bond | radicals formed | bond dissociation enthalpy (kJ/mol) |
| --- | --- | --- |
| C-C | [CH2]C=CC(=O)CCN + [CH2]c1ccccc1 | 256.1 |
| C-C | [CH2]N + [CH2]C(=O)C=CCCc1ccccc1 | 330.8 |
| C-H | NCCC(=O)C=C[CH]Cc1ccccc1 + [H] | 349.7 |
| C-C | [CH2]CN + O=[C]C=CCCc1ccccc1 | 356.8 |
| C-N | [NH2] + [CH2]CC(=O)C=CCCc1ccccc1 | 363.8 |
| C-H | NCCC(=O)C=CC[CH]c1ccccc1 + [H] | 377.2 |
| C-H | N[CH]CC(=O)C=CCCc1ccccc1 + [H] | 385.3 |
| C-H | NC[CH]C(=O)C=CCCc1ccccc1 + [H] | 393.1 |
| C-C | NCC[C]=O + [CH]=CCCc1ccccc1 | 408.8 |
| N-H | [NH]CCC(=O)C=CCCc1ccccc1 + [H] | 423.3 |
| C-C | [CH]=CC(=O)CCN + [CH2]Cc1ccccc1 | 427.8 |
| C-C | [CH2]CC=CC(=O)CCN + [c]1ccccc1 | 432.9 |
| C-H | NCCC(=O)C=[C]CCc1ccccc1 + [H] | 449.8 |
| C-H | NCCC(=O)[C]=CCCc1ccccc1 + [H] | 458.4 |
| C-H | NCCC(=O)C=CCCc1[c]cccc1 + [H] | 470.5 |
| C-H | NCCC(=O)C=CCCc1c[c]ccc1 + [H] | 471.0 |
| C-H | NCCC(=O)C=CCCc1cc[c]cc1 + [H] | 472.7 |

**NCCC(=O)C=CCF**

| bond | radicals formed | bond dissociation enthalpy (kJ/mol) |
| --- | --- | --- |
| C-C | [CH2]N + [CH2]C(=O)C=CCF | 324.9 |
| C-H | NCCC(=O)C=C[CH]F + [H] | 338.9 |
| C-C | [CH2]CN + O=[C]C=CCF | 358.8 |
| C-N | [NH2] + [CH2]CC(=O)C=CCF | 362.6 |
| C-H | N[CH]CC(=O)C=CCF + [H] | 387.2 |
| C-H | NC[CH]C(=O)C=CCF + [H] | 387.7 |
| C-F | [CH2]C=CC(=O)CCN + [F] | 397.1 |
| C-C | NCC[C]=O + [CH]=CCF | 407.9 |
| N-H | [NH]CCC(=O)C=CCF + [H] | 421.8 |
| C-C | [CH]=CC(=O)CCN + [CH2]F | 428.4 |
| C-H | NCCC(=O)C=[C]CF + [H] | 461.1 |
| C-H | NCCC(=O)[C]=CCF + [H] | 467.5 |

**NCCC(=O)C=CCS**

| bond | radicals formed | bond dissociation enthalpy (kJ/mol) |
| --- | --- | --- |
| C-S | [CH2]C=CC(=O)CCN + [SH] | 241.4 |
| C-C | [CH2]N + [CH2]C(=O)C=CCS | 327.6 |
| C-H | NCCC(=O)C=C[CH]S + [H] | 332.3 |
| C-C | [CH2]CN + O=[C]C=CCS | 356.2 |
| C-N | [NH2] + [CH2]CC(=O)C=CCS | 362.6 |
| S-H | NCCC(=O)C=CC[S] + [H] | 367.1 |
| C-H | N[CH]CC(=O)C=CCS + [H] | 385.0 |
| C-H | NC[CH]C(=O)C=CCS + [H] | 391.4 |
| C-C | [CH]=CC(=O)CCN + [CH2]S | 397.0 |
| C-C | NCC[C]=O + [CH]=CCS | 405.4 |
| N-H | [NH]CCC(=O)C=CCS + [H] | 422.9 |
| C-H | NCCC(=O)C=[C]CS + [H] | 451.1 |
| C-H | NCCC(=O)[C]=CCS + [H] | 462.2 |

**NCCC(=O)C=CC[N+](=O)[O-]**

| bond | radicals formed | bond dissociation enthalpy (kJ/mol) |
| --- | --- | --- |
| C-N | [CH2]C=CC(=O)CCN + O=[N+][O-] | 177.7 |
| C-C | [CH2]N + [CH2]C(=O)C=CC[N+](=O)[O-] | 325.4 |
| C-H | NCCC(=O)C=C[CH][N+](=O)[O-] + [H] | 347.1 |
| C-C | [CH2]CN + O=[C]C=CC[N+](=O)[O-] | 362.7 |
| C-N | [NH2] + [CH2]CC(=O)C=CC[N+](=O)[O-] | 362.7 |
| C-H | N[CH]CC(=O)C=CC[N+](=O)[O-] + [H] | 386.7 |
| C-H | NC[CH]C(=O)C=CC[N+](=O)[O-] + [H] | 390.9 |
| C-C | NCC[C]=O + [CH]=CC[N+](=O)[O-] | 404.0 |
| C-C | [CH]=CC(=O)CCN + [CH2][N+](=O)[O-] | 417.3 |
| N-H | [NH]CCC(=O)C=CC[N+](=O)[O-] + [H] | 422.2 |
| C-H | NCCC(=O)[C]=CC[N+](=O)[O-] + [H] | 460.2 |
| C-H | NCCC(=O)C=[C]C[N+](=O)[O-] + [H] | 461.5 |

**NCCC=CC(=O)CC(=O)O**

| bond | radicals formed | bond dissociation enthalpy (kJ/mol) |
| --- | --- | --- |
| C-C | [CH2]N + [CH2]C=CC(=O)CC(=O)O | 277.9 |
| C-C | NCCC=C[C]=O + [CH2]C(=O)O | 328.4 |
| C-H | NC[CH]C=CC(=O)CC(=O)O + [H] | 349.3 |
| C-C | [CH2]C(=O)C=CCCN + O=[C]O | 361.7 |
| C-N | [NH2] + [CH2]CC=CC(=O)CC(=O)O | 362.5 |
| C-H | NCCC=CC(=O)[CH]C(=O)O + [H] | 382.7 |
| C-H | N[CH]CC=CC(=O)CC(=O)O + [H] | 383.9 |
| C-C | [CH]=CCCN + O=[C]CC(=O)O | 414.0 |
| N-H | [NH]CCC=CC(=O)CC(=O)O + [H] | 418.1 |
| C-C | [CH2]CN + [CH]=CC(=O)CC(=O)O | 433.5 |
| C-H | NCC[C]=CC(=O)CC(=O)O + [H] | 449.1 |
| C-H | NCCC=[C]C(=O)CC(=O)O + [H] | 454.9 |
| C-O | NCCC=CC(=O)C[C]=O + [OH] | 456.6 |
| O-H | NCCC=CC(=O)CC([O])=O + [H] | 465.4 |

**NCCC=CC(=O)CC(F)(F)F**

| bond | radicals formed | bond dissociation enthalpy (kJ/mol) |
| --- | --- | --- |
| C-C | [CH2]N + [CH2]C=CC(=O)CC(F)(F)F | 272.4 |
| C-C | NCCC=C[C]=O + [CH2]C(F)(F)F | 346.4 |
| C-H | NC[CH]C=CC(=O)CC(F)(F)F + [H] | 347.2 |
| C-N | [NH2] + [CH2]CC=CC(=O)CC(F)(F)F | 362.2 |
| C-H | N[CH]CC=CC(=O)CC(F)(F)F + [H] | 383.3 |
| C-C | [CH2]C(=O)C=CCCN + F[C](F)F | 386.4 |
| C-C | [CH]=CCCN + O=[C]CC(F)(F)F | 407.8 |
| C-H | NCCC=CC(=O)[CH]C(F)(F)F + [H] | 414.4 |
| N-H | [NH]CCC=CC(=O)CC(F)(F)F + [H] | 417.2 |
| C-C | [CH2]CN + [CH]=CC(=O)CC(F)(F)F | 429.4 |
| C-H | NCC[C]=CC(=O)CC(F)(F)F + [H] | 447.5 |
| C-H | NCCC=[C]C(=O)CC(F)(F)F + [H] | 462.7 |
| C-F | NCCC=CC(=O)C[C](F)F + [F] | 529.2 |

**NCCC=CC(=O)CCN**

| bond | radicals formed | bond dissociation enthalpy (kJ/mol) |
| --- | --- | --- |
| C-C | [CH2]N + [CH2]C=CC(=O)CCN | 275.8 |
| C-C | [CH2]C(=O)C=CCCN + [CH2]N | 328.2 |
| C-H | NC[CH]C=CC(=O)CCN + [H] | 349.2 |
| C-C | NCCC=C[C]=O + [CH2]CN | 355.1 |
| C-N | [NH2] + [CH2]CC=CC(=O)CCN | 360.8 |
| C-N | [CH2]CC(=O)C=CCCN + [NH2] | 362.1 |
| C-H | N[CH]CC=CC(=O)CCN + [H] | 383.4 |
| C-H | N[CH]CC(=O)C=CCCN + [H] | 387.5 |
| C-H | NC[CH]C(=O)C=CCCN + [H] | 391.2 |
| C-C | [CH]=CCCN + NCC[C]=O | 406.3 |
| N-H | [NH]CCC=CC(=O)CCN + [H] | 420.9 |
| N-H | [NH]CCC(=O)C=CCCN + [H] | 421.0 |
| C-C | [CH2]CN + [CH]=CC(=O)CCN | 426.5 |
| C-H | NCC[C]=CC(=O)CCN + [H] | 449.0 |
| C-H | NCCC=[C]C(=O)CCN + [H] | 459.3 |